Effects of one substituent (calculated, gas phase, 298.15 K, ±3 kJ/mol)

Bond dissociation enthalpy:

substituent: molecule; product; bond dissociation enthalpy (kJ/mol)
- methylsulfonyl: CS(=O)(=O)C(C#N)NC(=O)c1ccccc1; CS(=O)(=O)C(C#N)NC(=O)c1c[c]ccc1 + [H]; 473.8
- aminomethyl: N#CC(CN)NC(=O)c1ccccc1; N#CC(CN)NC(=O)c1c[c]ccc1 + [H]; 472.3
- tert-butyl: CC(C)(C)C(C#N)NC(=O)c1ccccc1; CC(C)(C)C(C#N)NC(=O)c1c[c]ccc1 + [H]; 472.6
- ethyl: CCC(C#N)NC(=O)c1ccccc1; CCC(C#N)NC(=O)c1c[c]ccc1 + [H]; 472.7
- trifluoromethyl: N#CC(NC(=O)c1ccccc1)C(F)(F)F; N#CC(NC(=O)c1c[c]ccc1)C(F)(F)F + [H]; 474.0
- ethynyl: C#CC(C#N)NC(=O)c1ccccc1; C#CC(C#N)NC(=O)c1c[c]ccc1 + [H]; 473.1
- fluoro: N#CC(F)NC(=O)c1ccccc1; N#CC(F)NC(=O)c1c[c]ccc1 + [H]; 473.8
- cyclopropyl: N#CC(NC(=O)c1ccccc1)C1CC1; N#CC(NC(=O)c1c[c]ccc1)C1CC1 + [H]; 472.6

Loss of hydrogen from the alcohol:

substituent: molecule; product; reaction enthalpy (kJ/mol)
- dimethoxyphosphoryl: COP(=O)(CC(O)CCl)OC; COP(=O)(CC(=O)CCl)OC + [H][H]; 82.2
- fluoro: OC(CF)CCl; O=C(CF)CCl + [H][H]; 89.0
- isopropyl: CC(C)CC(O)CCl; CC(C)CC(=O)CCl + [H][H]; 73.9
- chloro: OC(CCl)CCl; O=C(CCl)CCl + [H][H]; 89.1
- cyano: N#CCC(O)CCl; N#CCC(=O)CCl + [H][H]; 87.8
- mercapto: OC(CS)CCl; O=C(CS)CCl + [H][H]; 81.5
- vinyl: C=CCC(O)CCl; C=CCC(=O)CCl + [H][H]; 79.1
- cyclopropyl: OC(CCl)CC1CC1; O=C(CCl)CC1CC1 + [H][H]; 77.5

Proton affinity:

substituent: molecule; product; proton affinity (kJ/mol)
- trifluoromethyl: COC(=N)CC(F)(F)F; COC(=[NH2+])CC(F)(F)F; 902.5
- propynyl: CC#CCC(=N)OC; CC#CCC(=[NH2+])OC; 944.5
- methoxymethyl: COCCC(=N)OC; COCCC(=[NH2+])OC; 969.5
- 4-aminophenyl: COC(=N)Cc1ccc(N)cc1; COC(=[NH2+])Cc1ccc(N)cc1; 969.2
- ethyl: CCCC(=N)OC; CCCC(=[NH2+])OC; 943.1
- isopropyl: COC(=N)CC(C)C; COC(=[NH2+])CC(C)C; 946.1
- amino: COC(=N)CN; COC(=[NH2+])CN; 958.6
- chloromethyl: COC(=N)CCCl; COC(=[NH2+])CCCl; 929.6